Reaction enthalpies from bond strengths, calculated (gas phase, 298.15 K, bond dissociation enthalpies in kJ/mol, ±3 kJ/mol)

O=CC1CCCC(F)N1 + N (ammonia) → NC=O (formamide) + FC1CCCCN1; broken C-C in O=CC1CCCC(F)N1 326, N-H in N (ammonia) 449; formed C-N in NC=O (formamide) 416, C-H in FC1CCCCN1 392; ΔH 775 - 808 = -33 kJ/mol

O=C1NCC1c1ccc(Cl)cc1 + ClCl (chlorine) → O=C1NCC1(Cl)c1ccc(Cl)cc1 + Cl (hydrogen chloride); broken C-H in O=C1NCC1c1ccc(Cl)cc1 360, Cl-Cl in ClCl (chlorine) 242; formed C-Cl in O=C1NCC1(Cl)c1ccc(Cl)cc1 288, H-Cl in Cl (hydrogen chloride) 431; ΔH 602 - 719 = -117 kJ/mol

FC(F)(F)c1nccc(Cc2ccccc2)n1 + O (water) → OCc1ccnc(C(F)(F)F)n1 + c1ccccc1 (benzene); broken C-C in FC(F)(F)c1nccc(Cc2ccccc2)n1 390, O-H in O (water) 496; formed C-O in OCc1ccnc(C(F)(F)F)n1 354, C-H in c1ccccc1 (benzene) 471; ΔH 886 - 825 = 61 kJ/mol

O=C1OCC(c2ccc(Cl)cc2)C1F + ClCl (chlorine) → Cl (hydrogen chloride) + O=C1OCC(c2ccc(Cl)cc2Cl)C1F; broken H-C in O=C1OCC(c2ccc(Cl)cc2)C1F 469, Cl-Cl in ClCl (chlorine) 242; formed H-Cl in Cl (hydrogen chloride) 431, C-Cl in O=C1OCC(c2ccc(Cl)cc2Cl)C1F 399; ΔH 711 - 830 = -119 kJ/mol